## Bonds broken and formed, computed (gas phase, 298.15 K, bond dissociation enthalpies in kcal/mol, from a machine-learned potential, ±0.7 kcal/mol)

CC(C)c1cc(CO)cc(-c2ccccc2)n1 + chlorine (ClCl) -> CC(C)c1cc(CO)cc(-c2ccccc2Cl)n1 + hydrogen chloride (Cl)
Broken: C-H in CC(C)c1cc(CO)cc(-c2ccccc2)n1 111.4, Cl-Cl in chlorine (ClCl) 57.8
Formed: C-Cl in CC(C)c1cc(CO)cc(-c2ccccc2Cl)n1 93.8, H-Cl in hydrogen chloride (Cl) 103.0
ΔH = 169.2 - 196.8 = -27.6 kcal/mol